**Calculated geometry (isolated molecules, Å, at the energy minimum)**

**CCOCC(C)(C)[C@@H](OC(=O)N1C[C@@H](Cl)N[C@@H]1N)C(=O)O, C12H22ClN3O5**

43
C12H22ClN3O5
C 0.53 0.27 -4.45
C 1.13 0.99 -3.27
O 0.10 1.29 -2.35
C 0.59 1.96 -1.21
C -0.55 2.20 -0.23
C 0.03 2.85 1.02
C -1.59 3.11 -0.87
C -1.19 0.83 0.10
O -0.16 0.00 0.63
C -0.52 -1.29 0.79
O -1.62 -1.73 0.50
N 0.49 -2.03 1.28
C 1.70 -1.50 1.89
C 2.04 -2.60 2.88
Cl 1.23 -2.23 4.49
N 1.52 -3.75 2.25
C 0.24 -3.43 1.66
N -0.05 -4.34 0.60
C -2.32 0.93 1.11
O -2.18 0.86 2.30
O -3.50 1.13 0.51
H 1.30 0.02 -5.18
H 0.05 -0.65 -4.12
H -0.22 0.89 -4.93
H 1.89 0.37 -2.78
H 1.62 1.92 -3.59
H 1.38 1.36 -0.74
H 1.02 2.93 -1.49
H 0.52 3.79 0.75
H 0.77 2.21 1.50
H -0.74 3.07 1.75
H -2.03 2.65 -1.75
H -2.39 3.36 -0.17
H -1.11 4.04 -1.17
H -1.58 0.39 -0.82
H 1.53 -0.54 2.37
H 2.51 -1.40 1.15
H 3.09 -2.69 3.12
H 1.49 -4.58 2.83
H -0.59 -3.46 2.36
H -0.94 -4.11 0.19
H 0.67 -4.28 -0.11
H -4.16 1.18 1.22

Rotational constants (GHz): 0.378, 0.175, 0.151

**CCOCC(C)(C)[C@@H](OC(=O)N1C[C@H](Cl)N[C@H]1N)C(=O)O, C12H22ClN3O5**

43
C12H22ClN3O5
C 3.39 3.07 -0.08
C 1.97 2.86 0.40
O 1.04 2.70 -0.66
C 1.20 1.49 -1.36
C -0.15 1.07 -1.93
C -0.76 2.20 -2.76
C 0.07 -0.14 -2.84
C -1.10 0.66 -0.80
O -0.57 -0.52 -0.19
C -1.44 -1.18 0.60
O -2.62 -0.93 0.67
N -0.81 -2.15 1.30
C 0.57 -2.56 1.15
C 0.49 -4.00 1.65
Cl 0.08 -5.10 0.22
N -0.53 -3.94 2.62
C -1.60 -3.07 2.14
N -2.30 -2.51 3.24
C -1.30 1.69 0.31
O -0.84 1.60 1.42
O -2.11 2.68 -0.08
H 3.76 2.19 -0.61
H 3.45 3.93 -0.75
H 4.05 3.25 0.77
H 1.90 2.00 1.07
H 1.63 3.74 0.96
H 1.58 0.71 -0.69
H 1.91 1.61 -2.19
H -0.89 3.10 -2.17
H -0.09 2.43 -3.59
H -1.72 1.90 -3.16
H 0.58 -0.95 -2.33
H 0.66 0.15 -3.71
H -0.89 -0.52 -3.20
H -2.09 0.44 -1.21
H 1.23 -1.98 1.80
H 0.90 -2.49 0.12
H 1.42 -4.40 2.03
H -0.86 -4.82 2.97
H -2.32 -3.58 1.50
H -1.67 -1.97 3.81
H -3.03 -1.90 2.90
H -2.18 3.28 0.67

Rotational constants (GHz): 0.440, 0.160, 0.151

**C[C@@H]1CCC[C@@H]1F, C6H11F**

18
C6H11F
C 0.56 1.95 -0.73
C -0.00 0.55 -0.59
C -1.02 0.38 0.54
C -1.03 -1.14 0.86
C 0.21 -1.72 0.15
C 1.03 -0.52 -0.26
F 1.78 -0.09 0.84
H 1.27 2.02 -1.55
H -0.24 2.67 -0.93
H 1.06 2.25 0.18
H -0.46 0.24 -1.54
H -2.01 0.75 0.26
H -0.69 0.94 1.40
H -1.94 -1.61 0.50
H -0.99 -1.30 1.93
H -0.08 -2.27 -0.75
H 0.79 -2.39 0.78
H 1.74 -0.71 -1.07

Rotational constants (GHz): 3.613, 2.615, 1.917

**CN(C)C/C=C\C(F)(F)F, C6H10F3N**

20
C6H10F3N
C 2.49 0.16 0.79
N 1.43 -0.33 -0.07
C 1.29 0.54 -1.23
C 0.18 -0.41 0.67
C -0.83 -1.20 -0.11
C -2.09 -0.86 -0.36
C -2.72 0.43 0.08
F -2.11 1.50 -0.45
F -2.70 0.59 1.41
F -4.00 0.48 -0.30
H 2.28 1.16 1.18
H 2.62 -0.52 1.64
H 3.43 0.20 0.23
H 2.23 0.55 -1.79
H 0.50 0.17 -1.88
H 1.04 1.57 -0.94
H 0.38 -0.95 1.60
H -0.20 0.58 0.94
H -0.47 -2.15 -0.49
H -2.75 -1.51 -0.92

Rotational constants (GHz): 2.774, 0.658, 0.648

**C[C@@H](N)CC(=O)N[C@@H]1CC[C@@H]2C[C@H](O)CC[C@H]21, C13H24N2O2**

41
C13H24N2O2
C 3.08 0.44 4.63
C 2.39 0.99 3.40
N 3.25 0.81 2.23
C 1.08 0.25 3.16
C 0.35 0.76 1.93
O 0.59 1.85 1.42
N -0.62 -0.07 1.46
C -1.39 0.23 0.27
C -2.82 -0.34 0.33
C -3.19 -0.68 -1.13
C -2.01 -0.18 -1.97
C -1.74 -0.83 -3.31
C -0.47 -0.26 -3.91
O -0.18 -0.85 -5.18
C 0.72 -0.39 -2.96
C 0.44 0.25 -1.60
C -0.83 -0.35 -1.02
H 3.32 -0.62 4.49
H 2.45 0.53 5.52
H 4.02 0.97 4.82
H 2.15 2.04 3.57
H 2.87 1.35 1.47
H 4.17 1.17 2.43
H 0.42 0.37 4.02
H 1.29 -0.82 3.04
H -0.70 -0.98 1.87
H -1.41 1.32 0.19
H -3.51 0.37 0.79
H -2.83 -1.24 0.95
H -4.14 -0.24 -1.44
H -3.29 -1.76 -1.26
H -2.14 0.90 -2.13
H -2.57 -0.69 -4.01
H -1.62 -1.91 -3.16
H -0.63 0.80 -4.13
H 0.02 -1.77 -5.03
H 0.93 -1.46 -2.83
H 1.60 0.06 -3.43
H 1.29 0.09 -0.93
H 0.32 1.33 -1.70
H -0.68 -1.43 -0.87

Rotational constants (GHz): 0.859, 0.215, 0.182

**O=[N+]([O-])[C@@]12CCCCC[C@@H]1NCCC2, C10H18N2O2**

32
C10H18N2O2
O 1.12 -1.38 -2.17
N 1.03 -1.73 -1.01
O 1.47 -2.79 -0.57
C 0.33 -0.80 0.01
C 1.45 -0.30 0.94
C 2.25 0.91 0.45
C 1.61 2.24 0.83
C 0.31 2.59 0.12
C -0.76 1.49 0.12
C -0.38 0.31 -0.78
N -1.54 -0.17 -1.54
C -2.47 -0.98 -0.76
C -1.80 -2.16 -0.08
C -0.65 -1.66 0.79
H 0.98 -0.05 1.89
H 2.10 -1.15 1.14
H 3.24 0.86 0.90
H 2.41 0.85 -0.63
H 1.43 2.22 1.91
H 2.32 3.04 0.65
H -0.11 3.49 0.58
H 0.52 2.84 -0.92
H -1.69 1.90 -0.28
H -0.97 1.18 1.15
H 0.31 0.69 -1.52
H -1.20 -0.71 -2.33
H -2.93 -0.34 -0.01
H -3.27 -1.31 -1.43
H -1.42 -2.86 -0.83
H -2.52 -2.71 0.53
H -1.06 -1.03 1.59
H -0.11 -2.48 1.26

Rotational constants (GHz): 0.966, 0.679, 0.520